**Geometry (calculated, isolated molecules, Å, at the energy minimum)**

C/N=C(\S)CC(=O)O, C4H7NO2S:

Rotational constants (GHz): 3.027, 1.045, 0.784

15
C4H7NO2S
H 0.20 -3.07 -0.28
H 0.46 1.94 0.89
H -0.30 -2.44 1.30
C -0.38 -2.30 0.22
C 0.10 1.43 -0.01
H -1.43 -2.41 -0.06
N 0.11 -0.99 -0.18
O 1.70 0.51 -1.63
S -1.64 -0.05 1.59
H -1.73 1.27 1.79
H -0.75 2.01 -0.36
H 1.25 -0.28 -1.24
C -0.37 0.05 0.36
O 1.58 2.71 -1.33
C 1.21 1.60 -1.06

C/N=C(/S)CC(C)(C)C, C7H15NS:

Rotational constants (GHz): 1.656, 1.063, 0.768

24
C7H15NS
H -1.72 -1.23 -0.88
H -0.69 -0.03 1.89
H 0.77 3.73 -0.45
H -3.19 2.09 -0.14
H -1.65 -2.02 0.69
H 1.37 2.11 -0.04
S -2.80 1.03 0.57
C -1.07 -1.78 -0.20
H -0.77 -2.71 -0.68
N -0.74 2.32 -0.40
H 0.88 2.49 -1.70
H 0.74 0.78 1.28
C 0.91 -0.59 -1.13
H 1.99 -1.27 1.31
H 0.59 -2.13 1.95
C 1.09 -1.82 1.03
C 0.18 -0.97 0.16
C -1.07 1.31 0.29
H 0.30 0.04 -1.76
H 1.85 -0.07 -0.91
H 1.40 -2.72 0.50
C 0.65 2.66 -0.64
C -0.18 0.29 0.98
H 1.16 -1.50 -1.69

C/N=C(\S)CC(C)(C)C, C7H15NS:

Rotational constants (GHz): 2.131, 0.876, 0.737

24
C7H15NS
H -0.43 -1.12 2.53
H -1.36 3.29 -2.19
C 0.55 -0.52 -0.75
H -1.73 -1.77 -1.20
H -0.74 -2.13 1.12
H 0.05 1.55 1.09
C -0.60 0.27 -1.31
H 2.80 -0.98 0.67
N -0.47 1.51 -1.56
H 2.04 -1.39 2.22
H -1.88 1.85 -3.08
C 0.91 0.91 1.30
C 1.89 -1.37 1.14
H -1.45 -0.51 1.23
C -1.61 2.23 -2.09
H 0.49 -1.55 -1.10
H 1.46 -0.07 -1.17
S -2.14 -0.58 -1.64
H 1.78 1.36 0.83
H 1.75 -2.40 0.80
C 0.68 -0.51 0.78
H 1.06 0.89 2.38
H -2.49 2.14 -1.44
C -0.56 -1.10 1.45